Calculated heats of reaction (gas phase, 298.15 K, ±0.9 kcal/mol)

{"reaction": "NC(=O)CNC(=O)c1cccc(CO)c1 + C → CCNC(=O)c1cccc(CO)c1 + NC=O", "type": "exchange of groups with methane", "reaction_enthalpy_kcal_per_mol": 9.7}
{"reaction": "NC(=O)CNC(=O)c1cccc(CO)c1 + ClCl → NC(=O)CNC(=O)c1cc(CO)ccc1Cl + Cl", "type": "chlorination of the aromatic ring", "reaction_enthalpy_kcal_per_mol": -26.5}